Isomers (computed, isolated molecules, 298.15 K):

**C4H10O4SSi (±0.5 kcal/mol)**

| isomer | relative enthalpy (kcal/mol) |
| --- | --- |
| CS(=O)(=O)C[SiH2]CC(=O)O | 0.0 |
| CC(=O)OCO[SiH2][S@](C)=O | 2.6 |
| CC(=O)CO[SiH2]S(C)(=O)=O | 4.2 |
| CS(=O)(=O)[SiH2]CCC(=O)O | 8.5 |
| CC(=O)OC[SiH2]S(C)(=O)=O | 20.4 |
| CS(=O)(=O)[SiH2]OC[C@H]1CO1 | 35.7 |
| C[S@](=O)COC(=O)OC[SiH3] | 42.3 |

**C8H14F2O2Si (±0.2 kcal/mol)**

| isomer | relative enthalpy (kcal/mol) |
| --- | --- |
| C[Si](C)(C)[C@H]1COC(=O)[C@@H]1C(F)F | 0.0 |
| C[Si](C)(C)[C@H]1COC(=O)[C@H]1C(F)F | 1.9 |

**C9H15NO3 (±0.2 kcal/mol)**

| isomer | relative enthalpy (kcal/mol) |
| --- | --- |
| CC(=O)C[C@H]1COC(=O)[C@@H]1N(C)C | 0.0 |
| CC(=O)C[C@H]1COC(=O)[C@H]1N(C)C | 1.2 |

**C14H24O4S (±0.3 kcal/mol)**

| isomer | relative enthalpy (kcal/mol) |
| --- | --- |
| CO[C@H]1[C@H]([C@@H](C)[C@@H]2CCSC2)CO[C@H]1[C@H](O)C(C)=O | 0.0 |
| CO[C@H]1[C@H]([C@H](C)[C@H]2CCSC2)CO[C@@H]1[C@H](O)C(C)=O | 0.1 |
| CO[C@H]1[C@H]([C@H](C)[C@@H]2CCSC2)CO[C@@H]1[C@H](O)C(C)=O | 0.2 |
| CO[C@H]1[C@H]([C@H](C)[C@@H]2CCSC2)CO[C@H]1[C@@H](O)C(C)=O | 1.8 |

**C15H19NO (±0.3 kcal/mol)**

| isomer | relative enthalpy (kcal/mol) |
| --- | --- |
| Nc1ccc([C@H]2CC[C@@H](C3CCC3)C2=O)cc1 | 0.0 |
| Nc1ccc([C@H]2CC[C@H](C3CCC3)C2=O)cc1 | 0.1 |

**C12H21N3O2 (±0.3 kcal/mol)**

| isomer | relative enthalpy (kcal/mol) |
| --- | --- |
| O/N=C/N[C@H]1C[C@H]2OCCC[C@]23CCCN[C@H]13 | 0.0 |
| O/N=C/N[C@H]1C[C@@H]2OCCC[C@@]23CCCN[C@H]13 | 5.5 |
| O/N=C/N[C@H]1C[C@H]2OCCC[C@@]23CCCN[C@@H]13 | 7.5 |
| O/N=C/N[C@H]1C[C@H]2OCCC[C@@]23CCCN[C@H]13 | 27.8 |

**C4H5NO3S (±0.19 kcal/mol)**

| isomer | relative enthalpy (kcal/mol) |
| --- | --- |
| C[S@](=O)[C@@H]1C=C1[N+](=O)[O-] | 0.0 |
| C[S@](=O)[C@H]1C=C1[N+](=O)[O-] | 1.2 |

**C12H14N4OS (±0.3 kcal/mol)**

| isomer | relative enthalpy (kcal/mol) |
| --- | --- |
| Cc1ccc(/C=C\NCOc2nnsn2)c(C)c1 | 0.0 |
| Cc1ccc(/C=C/NCOc2nnsn2)c(C)c1 | 1.4 |